# Calculated isomers (gas phase, 298.15 K)

## C17H22O (±0.03 eV)

isomer: ΔH relative to the lowest isomer listed (eV)
COc1ccc([C@@H]2CCC=C[C@H]2C2CCC2)cc1: 0.000
C=C[C@H](C[C@H](C=C)C1CC1)c1ccc(OC)cc1: 1.027

## C6H11FN2O4S (±0.01 eV)

COC(=O)[C@@H]1CN[C@](F)(S(N)(=O)=O)C1: 0.000
COC(=O)[C@@H]1CN[C@@](F)(S(N)(=O)=O)C1: 0.007

## C8H13NO2S (±0.01 eV)

C#C[C@@H]1C[C@H]1N(C)CS(C)(=O)=O: 0.000
C#C[C@@H]1C[C@@H]1N(C)CS(C)(=O)=O: 0.007

## C9H10N2O3 (±0.01 eV)

O=[N+]([O-])/C(CCc1ccccc1)=N/O: 0.000
O=[N+]([O-])/C(CCc1ccccc1)=N\O: 0.049

## C10H17NO2 (±0.01 eV)

CN(/C=C/CC(=O)O)CC1CCC1: 0.000
CN(/C=C\CC(=O)O)CC1CCC1: 0.133

## C12H11NO2S (±0.03 eV)

COC(=O)c1ccc2ncc(SC)cc2c1: 0.000
COc1ccc(-c2ccc(C(N)=O)s2)cc1: 0.218

## C14H21N3S2 (±0.013 eV)

c1ccc(NC[C@@H]2SCSC[C@H]3CCNC[C@@H]32)nc1: 0.000
c1ccc(NC[C@@H]2SCSC[C@@H]3CCNC[C@H]32)nc1: 0.025
c1ccc(NC[C@@H]2SCSC[C@@H]3CCNC[C@@H]32)nc1: 0.070
c1ccc(NC[C@@H]2SCSC[C@H]3CCNC[C@H]32)nc1: 0.101

## C11H21F2N3O3S (±0.04 eV)

CC(=O)[C@@]1(N(C)C)[C@@](O)(C(F)F)[C@](N)(CN)O[C@@]1(C)S: 0.000
NN[C@@H]1C[C@@H](S(N)(=O)=O)C[C@@]2(C(F)F)CCOCC[C@H]12: 0.121